Electron affinities of radicals (computed, gas phase, 298.15 K, ±0.5 kcal/mol)

{"radical": "COC(=O)c1coc(C[O])n1", "anion": "COC(=O)c1coc(C[O-])n1", "electron_affinity_kcal_per_mol": 57.1}
{"radical": "CC(C)C[N]C(=O)CF", "anion": "CC(C)C[N-]C(=O)CF", "electron_affinity_kcal_per_mol": 68.3}
{"radical": "CC(C)CNC(=O)[CH]F", "anion": "CC(C)CNC(=O)[CH-]F", "electron_affinity_kcal_per_mol": 33.3}
{"radical": "[CH2]C(=O)NCC(O)C(O)C(N)=O", "anion": "[CH2-]C(=O)NCC(O)C(O)C(N)=O", "electron_affinity_kcal_per_mol": 52.4}
{"radical": "CC(=O)[N]CC(O)C(O)C(N)=O", "anion": "CC(=O)[N-]CC(O)C(O)C(N)=O", "electron_affinity_kcal_per_mol": 77.6}
{"radical": "CC(=O)NCC([O])C(O)C(N)=O", "anion": "CC(=O)NCC([O-])C(O)C(N)=O", "electron_affinity_kcal_per_mol": 77.5}
{"radical": "CC(=O)NCC(O)[C](O)C(N)=O", "anion": "CC(=O)NCC(O)[C-](O)C(N)=O", "electron_affinity_kcal_per_mol": 39.1}
{"radical": "CC(=O)NCC(O)C([O])C(N)=O", "anion": "CC(=O)NCC(O)C([O-])C(N)=O", "electron_affinity_kcal_per_mol": 81.7}
{"radical": "CC(=O)NCC(O)C(O)C([NH])=O", "anion": "CC(=O)NCC(O)C(O)C([NH-])=O", "electron_affinity_kcal_per_mol": 81.4}